# Calculated bond lengths and angles (gas phase, atoms numbered as in the SMILES, hydrogens last)

## Nc1ccc(N([SiH3])C(=O)O)cc1

| bond | length (Å) |
| --- | --- |
| N1-C2 | 1.396 |
| C2:C3 | 1.397 |
| C3:C4 | 1.386 |
| C4:C5 | 1.391 |
| C5-N6 | 1.430 |
| N6-Si7 | 1.761 |
| N6-C8 | 1.361 |
| C8=O9 | 1.216 |
| C8-O10 | 1.345 |
| C5:C11 | 1.390 |
| C11:C12 | 1.388 |
| C12:C2 | 1.395 |
| N1-H13 | 1.006 |
| N1-H14 | 1.006 |
| C3-H15 | 1.082 |
| C4-H16 | 1.081 |
| Si7-H17 | 1.473 |
| Si7-H18 | 1.470 |
| Si7-H19 | 1.470 |
| O10-H20 | 0.964 |
| C11-H21 | 1.082 |
| C12-H22 | 1.082 |

| angle | value (degrees) |
| --- | --- |
| N1-C2-C3 | 120.5 |
| N1-C2-C12 | 120.7 |
| C3-C2-C12 | 118.7 |
| C2-C3-C4 | 120.6 |
| C3-C4-C5 | 120.4 |
| C4-C5-N6 | 120.8 |
| C4-C5-C11 | 119.2 |
| N6-C5-C11 | 120.0 |
| C5-N6-Si7 | 124.2 |
| C5-N6-C8 | 122.4 |
| Si7-N6-C8 | 113.4 |
| N6-C8-O9 | 122.1 |
| N6-C8-O10 | 114.6 |
| O9-C8-O10 | 123.2 |

## O=C(O)CN(C(=O)O)[C@@H]1CO1

| bond | length (Å) |
| --- | --- |
| O1=C2 | 1.201 |
| C2-O3 | 1.343 |
| C2-C4 | 1.513 |
| C4-N5 | 1.440 |
| N5-C6 | 1.365 |
| C6=O7 | 1.208 |
| C6-O8 | 1.350 |
| N5-C9 | 1.430 |
| C9-C10 | 1.454 |
| C10-O11 | 1.435 |
| O11-C9 | 1.415 |
| O3-H12 | 0.965 |
| C4-H13 | 1.087 |
| C4-H14 | 1.089 |
| O8-H15 | 0.963 |
| C9-H16 | 1.084 |
| C10-H17 | 1.081 |
| C10-H18 | 1.081 |

| angle | value (degrees) |
| --- | --- |
| O1-C2-O3 | 123.9 |
| O1-C2-C4 | 125.2 |
| O3-C2-C4 | 110.9 |
| C2-C4-N5 | 112.0 |
| C4-N5-C6 | 116.7 |
| C4-N5-C9 | 117.0 |
| C6-N5-C9 | 121.4 |
| N5-C6-O7 | 124.7 |
| N5-C6-O8 | 111.8 |
| O7-C6-O8 | 123.5 |
| N5-C9-C10 | 119.2 |
| N5-C9-O11 | 113.6 |
| C10-C9-O11 | 60.0 |
| C9-C10-O11 | 58.6 |

## O=C(O)CN(C(=O)O)c1ccco1

| bond | length (Å) |
| --- | --- |
| O1=C2 | 1.200 |
| C2-O3 | 1.344 |
| C2-C4 | 1.514 |
| C4-N5 | 1.442 |
| N5-C6 | 1.370 |
| C6=O7 | 1.207 |
| C6-O8 | 1.343 |
| N5-C9 | 1.394 |
| C9:C10 | 1.355 |
| C10:C11 | 1.431 |
| C11:C12 | 1.355 |
| C12:O13 | 1.358 |
| O13:C9 | 1.363 |
| O3-H14 | 0.965 |
| C4-H15 | 1.088 |
| C4-H16 | 1.088 |
| O8-H17 | 0.963 |
| C10-H18 | 1.075 |
| C11-H19 | 1.075 |
| C12-H20 | 1.074 |

| angle | value (degrees) |
| --- | --- |
| O1-C2-O3 | 123.9 |
| O1-C2-C4 | 125.7 |
| O3-C2-C4 | 110.4 |
| C2-C4-N5 | 112.1 |
| C4-N5-C6 | 116.9 |
| C4-N5-C9 | 119.4 |
| C6-N5-C9 | 122.2 |
| N5-C6-O7 | 124.0 |
| N5-C6-O8 | 111.8 |
| O7-C6-O8 | 124.2 |
| N5-C9-C10 | 132.6 |
| N5-C9-O13 | 116.4 |
| C10-C9-O13 | 111.0 |
| C9-C10-C11 | 105.8 |

## O=C(O)CN(Cc1ccccc1)C(=O)O

| bond | length (Å) |
| --- | --- |
| O1=C2 | 1.200 |
| C2-O3 | 1.345 |
| C2-C4 | 1.513 |
| C4-N5 | 1.437 |
| N5-C6 | 1.457 |
| C6-C7 | 1.508 |
| C7:C8 | 1.395 |
| C8:C9 | 1.388 |
| C9:C10 | 1.393 |
| C10:C11 | 1.389 |
| C11:C12 | 1.393 |
| N5-C13 | 1.357 |
| C13=O14 | 1.212 |
| C13-O15 | 1.353 |
| C12:C7 | 1.391 |
| O3-H16 | 0.965 |
| C4-H17 | 1.090 |
| C4-H18 | 1.087 |
| C6-H19 | 1.085 |
| C6-H20 | 1.092 |
| C8-H21 | 1.082 |
| C9-H22 | 1.081 |
| C10-H23 | 1.081 |
| C11-H24 | 1.081 |
| C12-H25 | 1.083 |
| O15-H26 | 0.963 |

| angle | value (degrees) |
| --- | --- |
| O1-C2-O3 | 123.7 |
| O1-C2-C4 | 125.6 |
| O3-C2-C4 | 110.7 |
| C2-C4-N5 | 112.2 |
| C4-N5-C6 | 117.5 |
| C4-N5-C13 | 116.3 |
| C6-N5-C13 | 123.8 |
| N5-C6-C7 | 111.7 |
| C6-C7-C8 | 120.4 |
| C6-C7-C12 | 120.5 |
| C8-C7-C12 | 119.1 |
| C7-C8-C9 | 120.4 |
| C8-C9-C10 | 120.1 |
| C9-C10-C11 | 119.7 |

## O=C(O)CN(Cl)C(=O)O

| bond | length (Å) |
| --- | --- |
| O1=C2 | 1.198 |
| C2-O3 | 1.344 |
| C2-C4 | 1.515 |
| C4-N5 | 1.442 |
| N5-Cl6 | 1.703 |
| N5-C7 | 1.381 |
| C7=O8 | 1.206 |
| C7-O9 | 1.336 |
| O3-H10 | 0.965 |
| C4-H11 | 1.087 |
| C4-H12 | 1.088 |
| O9-H13 | 0.964 |

| angle | value (degrees) |
| --- | --- |
| O1-C2-O3 | 124.3 |
| O1-C2-C4 | 125.2 |
| O3-C2-C4 | 110.5 |
| C2-C4-N5 | 112.3 |
| C4-N5-Cl6 | 114.3 |
| C4-N5-C7 | 116.7 |
| Cl6-N5-C7 | 119.0 |
| N5-C7-O8 | 122.1 |
| N5-C7-O9 | 112.8 |
| O8-C7-O9 | 125.0 |

## O=C(O)N(B(O)O)C(=O)O

| bond | length (Å) |
| --- | --- |
| O1=C2 | 1.215 |
| C2-O3 | 1.312 |
| C2-N4 | 1.415 |
| N4-B5 | 1.485 |
| B5-O6 | 1.373 |
| B5-O7 | 1.333 |
| N4-C8 | 1.440 |
| C8=O9 | 1.210 |
| C8-O10 | 1.302 |
| O3-H11 | 0.976 |
| O6-H12 | 0.959 |
| O7-H13 | 0.978 |
| O10-H14 | 0.997 |

| angle | value (degrees) |
| --- | --- |
| O1-C2-O3 | 119.4 |
| O1-C2-N4 | 122.8 |
| O3-C2-N4 | 117.8 |
| C2-N4-B5 | 123.8 |
| C2-N4-C8 | 119.3 |
| B5-N4-C8 | 116.9 |
| N4-B5-O6 | 116.6 |
| N4-B5-O7 | 124.1 |
| O6-B5-O7 | 119.3 |
| N4-C8-O9 | 120.5 |
| N4-C8-O10 | 117.6 |
| O9-C8-O10 | 121.9 |